# Computed tautomers (gas phase, 298.15 K, ±1.5 to 4 kJ/mol)

| tautomer A | tautomer B | ΔH (A to B) (kJ/mol) | ΔG (A to B) (kJ/mol) |
| --- | --- | --- | --- |
| COC(O)=C1CC(S(N)(=O)=O)NC1Br | COC(=O)C1CC(S(N)(=O)=O)NC1Br | -111.6 | -108.3 |
| COC(=O)C1CC1(C(C(=O)O)=C1SNC(C#N)=C1CN)C(C)(C)C | COC(=O)C1CC1(C(C(=O)O)c1snc(C#N)c1CN)C(C)(C)C | -104.2 | -101.7 |
| COC(O)=C1CC1(C(C(=O)O)c1snc(C#N)c1CN)C(C)(C)C | COC(=O)C1CC1(C(C(=O)O)c1snc(C#N)c1CN)C(C)(C)C | -122.2 | -116.6 |
| COC(=O)C1CC1(C(=C(O)O)c1snc(C#N)c1CN)C(C)(C)C | COC(=O)C1CC1(C(C(=O)O)c1snc(C#N)c1CN)C(C)(C)C | -52.1 | -52.8 |
| COC(O)=C1CC1(C(C(=O)O)=C1SNC(C#N)=C1CN)C(C)(C)C | COC(=O)C1CC1(C(C(=O)O)c1snc(C#N)c1CN)C(C)(C)C | -243.6 | -237.6 |
| COC(O)=C1CC1(C)SB(O)O | COC(=O)C1CC1(C)SB(O)O | -148.1 | -144.0 |
| COC(O)=C1CC1N | COC(=O)C1CC1N | -163.2 | -161.3 |
| COC(O)=C1CC1NO | COC(=O)C1CC1NO | -155.9 | -155.0 |
| COC(O)=C1CCC(C#N)(NS(=O)(=O)c2cc(=O)[nH]cn2)C1 | COC(=O)C1CCC(C#N)(NS(=O)(=O)c2cc(O)ncn2)C1 | -104.7 | -102.1 |
| COC(=O)C1CCC(C#N)(NS(=O)(=O)c2cc(=O)[nH]cn2)C1 | COC(=O)C1CCC(C#N)(NS(=O)(=O)c2cc(O)ncn2)C1 | -5.6 | -5.7 |
| COC(O)=C1CCC(C#N)(NS(=O)(=O)c2cc(O)ncn2)C1 | COC(=O)C1CCC(C#N)(NS(=O)(=O)c2cc(O)ncn2)C1 | -108.6 | -106.0 |
| COC(=O)C1CCC(C#N)(NS(=O)(=O)c2cc(=O)nc[nH]2)C1 | COC(=O)C1CCC(C#N)(NS(=O)(=O)c2cc(O)ncn2)C1 | -32.8 | -32.0 |